Vibrations, computed (isolated molecules, harmonic):

N#CC[C@@H](N)C(=O)NCc1ccc(C#N)cc1, C12H12N4O

Harmonic vibrations (cm^-1): 16, 26, 38, 60, 83, 93, 117, 141, 195, 198, 269, 276, 284, 329, 369, 389, 399, 408, 424, 458, 515, 529, 548, 578, 621, 655, 680, 702, 758, 764, 832, 856, 861, 876, 881, 909, 960, 978, 1004, 1014, 1042, 1044, 1113, 1130, 1146, 1170, 1200, 1218, 1236, 1245, 1260, 1289, 1294, 1324, 1355, 1369, 1392, 1417, 1446, 1474, 1482, 1546, 1563, 1614, 1660, 1669, 1734, 2281, 2296, 3057, 3070, 3072, 3128, 3133, 3180, 3193, 3209, 3210, 3495, 3584, 3596
Zero-point energy: 598 kJ/mol
Entropy at 298.15 K (vibrations below 60 cm^-1 counted as 60): 540.4 J/(mol K)
Rotational constants (GHz): 0.930, 0.193, 0.179

CC(=O)N[C@@H](O)C(=O)CS, C5H9NO3S

Harmonic vibrations (cm^-1): 44, 54, 86, 97, 104, 162, 199, 249, 334, 358, 368, 439, 450, 486, 538, 569, 631, 635, 696, 746, 822, 880, 988, 1008, 1011, 1061, 1121, 1128, 1168, 1245, 1257, 1270, 1329, 1370, 1410, 1456, 1464, 1478, 1493, 1531, 1730, 1767, 2685, 3060, 3080, 3092, 3142, 3157, 3162, 3637, 3675
Zero-point energy: 382 kJ/mol
Entropy at 298.15 K (vibrations below 60 cm^-1 counted as 60): 447.3 J/(mol K)
Rotational constants (GHz): 1.348, 0.896, 0.622

c1cc2c(nn1)C[C@@H](SC[C@H]1CCCCNC1)SC2, C14H21N3S2

Harmonic vibrations (cm^-1): 18, 21, 37, 47, 94, 96, 134, 154, 177, 204, 246, 255, 293, 312, 327, 333, 346, 378, 389, 426, 434, 469, 509, 514, 526, 565, 586, 627, 678, 719, 742, 748, 766, 778, 791, 816, 827, 853, 857, 881, 892, 909, 914, 928, 974, 977, 988, 1014, 1029, 1040, 1056, 1067, 1080, 1112, 1122, 1153, 1158, 1172, 1178, 1198, 1201, 1219, 1231, 1242, 1249, 1253, 1265, 1270, 1288, 1299, 1301, 1345, 1350, 1354, 1367, 1371, 1390, 1399, 1403, 1420, 1436, 1466, 1472, 1480, 1480, 1482, 1483, 1493, 1499, 1504, 1506, 1601, 1634, 2934, 2946, 3012, 3023, 3026, 3026, 3034, 3038, 3053, 3068, 3070, 3076, 3080, 3085, 3092, 3112, 3118, 3120, 3184, 3199, 3559
Zero-point energy: 894 kJ/mol
Entropy at 298.15 K (vibrations below 60 cm^-1 counted as 60): 563.2 J/(mol K)
Rotational constants (GHz): 0.452, 0.233, 0.198

CCC(O)(C#N)C#N, C5H6N2O

Harmonic vibrations (cm^-1): 96, 124, 152, 169, 238, 268, 280, 338, 431, 480, 522, 575, 637, 675, 800, 954, 988, 1072, 1091, 1161, 1202, 1316, 1365, 1371, 1433, 1495, 1513, 1516, 2291, 2291, 3050, 3072, 3117, 3136, 3139, 3811
Zero-point energy: 276 kJ/mol
Entropy at 298.15 K (vibrations below 60 cm^-1 counted as 60): 377.8 J/(mol K)
Rotational constants (GHz): 2.145, 1.935, 1.623

O=Cc1nnsn1, C2HN3OS

Harmonic vibrations (cm^-1): 103, 205, 242, 470, 557, 625, 697, 720, 847, 890, 1007, 1032, 1213, 1292, 1418, 1468, 1776, 3001
Zero-point energy: 105 kJ/mol
Entropy at 298.15 K (vibrations below 60 cm^-1 counted as 60): 325.3 J/(mol K)
Rotational constants (GHz): 6.827, 1.678, 1.347

CC(=O)c1cccc(NCc2ccccc2)c1, C15H15NO

Harmonic vibrations (cm^-1): 28, 32, 32, 50, 122, 141, 172, 182, 205, 270, 276, 329, 366, 410, 426, 435, 460, 482, 507, 516, 560, 605, 626, 638, 679, 700, 707, 712, 747, 806, 812, 864, 880, 901, 914, 929, 967, 992, 994, 1008, 1011, 1018, 1031, 1044, 1048, 1084, 1101, 1110, 1128, 1172, 1182, 1194, 1225, 1264, 1277, 1301, 1319, 1339, 1350, 1362, 1389, 1395, 1462, 1477, 1487, 1488, 1493, 1508, 1532, 1547, 1635, 1637, 1653, 1656, 1744, 2983, 3044, 3073, 3113, 3163, 3164, 3168, 3182, 3191, 3194, 3199, 3208, 3219, 3222, 3620
Zero-point energy: 693 kJ/mol
Entropy at 298.15 K (vibrations below 60 cm^-1 counted as 60): 512.3 J/(mol K)
Rotational constants (GHz): 0.691, 0.332, 0.253